Distorted molecules: computed positions (Å) and forces (meV/Å, ±9); atoms in the order of the SMILES, hydrogens last

CN(/C=C/C(=O)O)COc1ccccc1

Energy above the relaxed shape: 318 meV

atom x y z Fx Fy Fz
C1 -1.023 -2.056 -0.901 115 7 -51
N2 -0.351 -1.499 0.252 -972 824 178
C3 -1.070 -0.942 1.251 -215 110 -60
C4 -2.415 -0.816 1.300 7 -40 47
C5 -2.989 -0.161 2.465 -84 -49 -8
O6 -2.387 0.301 3.408 40 24 35
O7 -4.343 -0.111 2.397 30 -2 -21
C8 1.043 -1.552 0.359 1317 -5319 -655
O9 1.761 -1.123 -0.748 -139 1008 -55
C10 1.781 0.237 -0.921 220 296 -411
C11 1.300 1.162 0.000 13 31 -31
C12 1.402 2.523 -0.287 2 -25 -32
C13 1.970 2.961 -1.474 -9 24 38
C14 2.447 2.024 -2.387 15 13 -40
C15 2.353 0.670 -2.116 1 41 15
H16 -1.675 -2.882 -0.609 27 16 36
H17 -1.626 -1.292 -1.392 8 -5 4
H18 -0.276 -2.411 -1.604 3 -11 18
H19 -0.498 -0.565 2.091 -16 21 -27
H20 -3.077 -1.171 0.528 -5 5 -8
H21 -4.624 0.337 3.203 -1 9 12
H22 1.349 -2.710 0.347 -505 2146 200
H23 1.398 -1.206 1.295 158 880 792
H24 0.845 0.856 0.927 -8 21 21
H25 1.023 3.237 0.430 2 -1 2
H26 2.040 4.018 -1.687 1 -17 -2
H27 2.894 2.351 -3.316 -4 -2 12
H28 2.720 -0.071 -2.812 -1 -6 -7

NC[C@@H](O)/C=C/C(=O)S

Energy above the relaxed shape: 3946 meV

atom x y z Fx Fy Fz
N1 -2.975 -0.007 -0.496 -1475 4984 642
C2 -1.803 0.028 0.353 -2759 -5559 1816
C3 -0.792 -0.566 -0.487 7438 4205 1568
O4 -0.465 0.331 -1.521 -4276 508 -2214
C5 0.649 -0.526 0.310 -12077 -7336 3147
C6 1.582 0.185 0.085 8452 8250 -6204
C7 2.731 0.117 0.865 7858 -1643 4721
O8 3.093 -0.549 1.853 -3227 727 -1495
S9 4.487 0.917 0.368 -1587 -946 1334
H10 -3.337 -0.906 -0.546 -1036 -1616 83
H11 -3.685 0.703 -0.095 1176 -2032 -1179
H12 -1.565 0.939 0.764 529 2094 488
H13 -2.025 -0.752 1.220 795 1703 -988
H14 -0.803 -1.507 -0.832 -1265 -3579 -1023
H15 -1.445 0.495 -1.891 3030 -126 697
H16 0.575 -1.113 1.264 508 405 -924
H17 1.835 0.850 -0.891 -1512 -1579 2233
H18 3.855 1.348 -0.623 -572 1539 -2702

CN(CC1CC1)C(=O)C[SiH3]

Energy above the relaxed shape: 8971 meV

atom x y z Fx Fy Fz
C1 0.199 2.074 -0.022 -1135 7766 -21
N2 0.533 0.870 -0.432 -10225 643 -5514
C3 1.476 0.276 0.071 11186 -6180 5719
C4 1.441 -0.161 1.664 858 -4694 -5610
C5 0.534 -1.368 1.928 5475 2792 2951
C6 2.350 -1.500 2.168 -10471 -964 -11409
C7 -0.660 -0.169 -1.050 -4718 20588 5398
O8 -0.187 -1.033 -1.390 7355 -19125 -6515
C9 -1.889 0.560 -1.541 -512 457 843
Si10 -2.946 -0.844 -2.313 -1141 2642 -793
H11 1.063 2.828 -0.181 -734 -870 -556
H12 -0.717 2.620 -0.548 1840 -1483 986
H13 0.126 2.297 1.024 -813 -639 1239
H14 1.490 -0.771 -0.341 1031 1009 -224
H15 2.569 0.907 -0.072 -2361 -1766 113
H16 1.674 0.600 2.265 -229 2656 2951
H17 0.214 -2.044 1.175 -532 -190 -100
H18 0.292 -1.114 2.939 -1798 -1522 357
H19 2.824 -2.007 1.374 267 -483 -681
H20 2.820 -1.184 2.848 6016 3546 10283
H21 -1.673 1.549 -2.116 18 -2239 478
H22 -2.401 0.982 -0.660 -119 -376 -182
H23 -4.168 0.024 -2.671 526 -908 -45
H24 -3.417 -1.813 -1.327 356 -306 67
H25 -2.273 -1.285 -3.551 -136 -355 262

C#C[C@@H](C=C)[S@](C)=O

Energy above the relaxed shape: 972 meV

atom x y z Fx Fy Fz
C1 -1.475 -1.601 -1.466 546 34 871
C2 -0.927 -1.214 -0.448 -1888 -771 -1537
C3 -0.497 -0.626 0.774 1286 2793 -4145
C4 0.924 -0.558 0.851 3451 954 1509
C5 1.834 -0.985 0.002 1019 -2097 -3555
S6 -1.167 1.117 0.908 -163 951 3079
C7 -0.412 1.859 -0.493 619 -1262 -1185
O8 -0.532 1.729 2.196 -946 -1250 -2698
H9 -1.918 -2.081 -2.308 107 178 14
H10 -0.817 -1.035 1.600 -2295 -2321 4202
H11 1.363 -0.054 1.709 -561 -50 296
H12 1.511 -1.501 -0.987 388 860 1774
H13 2.961 -1.007 0.079 -1597 547 522
H14 -0.768 2.865 -0.529 -33 605 14
H15 -0.731 1.301 -1.415 164 508 882
H16 0.672 1.769 -0.392 -98 321 -42

O=C(O)C/C(=C/Br)C1CC1

Energy above the relaxed shape: 499 meV

atom x y z Fx Fy Fz
O1 0.485 -1.007 -1.875 -495 -1289 640
C2 -0.304 -1.562 -1.118 867 3192 -1051
O3 -0.573 -2.837 -1.099 1033 -2176 -1216
C4 -1.171 -0.766 -0.184 854 -1430 1793
C5 -0.774 0.659 0.051 -2072 628 -1035
C6 -1.621 1.615 -0.450 2802 -1010 1644
Br7 -1.264 3.431 -0.197 -115 231 -45
C8 0.369 0.948 0.891 1970 307 594
C9 1.383 -0.132 1.314 174 3002 1447
C10 1.793 0.947 0.298 -1545 -2562 -546
H11 0.023 -3.262 -1.789 -1021 666 1122
H12 -2.145 -0.870 -0.567 -1402 157 -608
H13 -1.209 -1.375 0.772 100 897 -756
H14 -2.469 1.386 -0.999 -1419 -255 -922
H15 0.226 1.766 1.604 -62 -385 -198
H16 1.767 0.007 2.364 -441 -367 -1331
H17 1.224 -1.118 1.011 -68 -1222 -502
H18 1.839 0.522 -0.730 191 839 860
H19 2.470 1.681 0.623 649 778 108

O=C1OC[C@@H](c2ccc(C(F)(F)F)cc2)[C@H]1CO

Energy above the relaxed shape: 687 meV

atom x y z Fx Fy Fz
O1 -1.269 -2.809 2.047 -8 -23 -1
C2 -1.423 -1.626 1.921 26 28 13
O3 -1.028 -0.741 2.861 -16 -1 -6
C4 -1.298 0.601 2.414 -2 8 28
C5 -1.440 0.521 0.891 13 -44 32
C6 -0.135 0.697 0.151 405 14 -163
C7 -0.129 1.363 -1.073 -52 9 1
C8 1.045 1.516 -1.798 129 -247 374
C9 2.233 0.998 -1.297 1292 -1186 1722
C10 3.498 1.120 -2.093 -127 112 -204
F11 3.494 2.208 -2.871 66 48 -54
F12 3.676 0.065 -2.901 29 -13 1
F13 4.577 1.193 -1.307 13 -3 -1
C14 2.356 0.284 -0.030 -9753 4149 -4030
C15 1.067 0.184 0.643 2476 -399 -197
C16 -2.030 -0.892 0.744 -18 10 -9
C17 -1.806 -1.643 -0.561 12 0 13
O18 -2.494 -2.872 -0.558 -1 -6 6
H19 -0.471 1.225 2.739 3 -3 0
H20 -2.221 0.941 2.884 4 -7 -11
H21 -2.144 1.273 0.538 24 -9 -4
H22 -1.052 1.773 -1.462 -4 2 -1
H23 1.039 2.042 -2.742 71 -21 19
H24 3.171 -0.065 0.312 5642 -2415 2385
H25 1.092 -0.334 1.592 -219 -11 105
H26 -3.108 -0.852 0.929 1 1 -1
H27 -0.734 -1.785 -0.727 4 0 2
H28 -2.197 -1.061 -1.395 -4 4 -6
H29 -2.159 -3.370 0.197 -5 4 -13

C#CC[C@@](O)(C#N)[C@H]1CO1

Energy above the relaxed shape: 436 meV

atom x y z Fx Fy Fz
C1 0.428 0.904 -2.873 12 -23 33
C2 0.706 0.200 -1.936 -11 11 -25
C3 1.026 -0.626 -0.777 4 37 -14
C4 0.566 0.004 0.542 64 -9 -119
O5 0.891 -0.909 1.555 4317 -2212 -6994
C6 1.276 1.290 0.765 -20 -43 1
N7 1.817 2.295 0.947 13 18 1
C8 -0.929 0.284 0.530 12 -17 33
C9 -1.867 -0.781 0.864 19 21 28
O10 -1.527 0.240 1.821 1 -14 -29
H11 0.197 1.523 -3.703 -2 7 -13
H12 2.100 -0.798 -0.717 4 -6 8
H13 0.535 -1.596 -0.849 -4 -7 -5
H14 0.448 -0.675 2.243 -4390 2257 7120
H15 -1.245 1.104 -0.101 6 -1 -6
H16 -1.484 -1.764 1.104 -8 -14 -3
H17 -2.878 -0.725 0.490 -14 -5 -12

O=C/C=C/[C@@H]1C[C@@H]1F

Energy above the relaxed shape: 1512 meV

atom x y z Fx Fy Fz
O1 -0.832 -3.798 0.789 -361 -9948 5406
C2 -0.821 -2.898 0.149 629 11381 -3878
C3 -0.078 -1.625 0.597 -341 -1919 -96
C4 -0.275 -0.510 -0.081 3868 1500 3652
C5 0.489 0.726 0.328 -883 -491 -1532
C6 -0.231 2.025 0.084 1382 3223 3865
C7 0.838 1.714 -0.788 2627 -1308 -397
F8 0.571 1.338 -2.066 -296 111 -316
H9 -1.483 -2.596 -0.683 -201 -859 -721
H10 0.526 -1.688 1.517 -285 67 -626
H11 -0.796 -0.428 -0.929 -2154 18 -3052
H12 1.274 0.701 1.066 -368 -336 332
H13 -0.019 2.874 0.901 -1040 -1827 -2150
H14 -1.133 1.944 -0.409 -2109 92 -321
H15 1.851 2.104 -0.695 -470 296 -167